Geometry and vibrations, calculated (gas phase, Å, at the energy minimum)

C[C@@H]1C[C@H](Cc2ccccc2)CC[C@@H]1F, C14H19F

Vibrational wavenumbers, cm⁻¹: 29, 43, 58, 104, 151, 186, 204, 227, 242, 278, 330, 347, 388, 411, 420, 430, 455, 530, 570, 596, 629, 670, 712, 760, 797, 827, 845, 858, 863, 908, 913, 930, 959, 982, 987, 994, 1004, 1016, 1019, 1049, 1054, 1085, 1092, 1111, 1131, 1141, 1164, 1172, 1194, 1198, 1215, 1236, 1249, 1292, 1304, 1308, 1334, 1340, 1356, 1366, 1370, 1384, 1391, 1397, 1406, 1414, 1419, 1480, 1486, 1487, 1492, 1502, 1504, 1512, 1533, 1632, 1654, 2988, 3008, 3021, 3024, 3031, 3033, 3037, 3056, 3070, 3075, 3079, 3092, 3110, 3123, 3164, 3170, 3184, 3194, 3206
Zero-point energy: 788.3 kJ/mol
Entropy at 298.15 K (vibrations below 60 cm^-1 counted as 60): 486.0 J/(mol K)
Rotational constants (GHz): 1.253, 0.301, 0.274

34
C14H19F
H -1.457 -0.708 -2.150
C 2.439 -0.298 -3.239
H 3.813 1.280 -3.728
H 0.719 0.314 4.239
H 0.884 -1.653 -2.651
C -0.778 -0.611 -0.116
H 3.064 -1.079 -3.650
H -2.973 -2.005 2.185
C -0.930 0.004 -1.510
H 0.821 0.699 0.518
H 0.185 2.476 -1.792
H -2.812 -0.243 0.458
H 1.589 1.074 2.905
H -0.790 1.259 0.940
H -1.563 0.893 -1.435
C 2.860 1.027 -3.284
F -2.208 0.328 2.963
C 2.045 2.023 -2.761
H -0.112 -1.479 -0.201
C -1.342 -0.759 2.771
H -1.383 -2.616 1.746
C 0.606 0.756 3.249
H -2.562 -1.817 -0.282
C 0.816 1.695 -2.197
C -2.126 -1.093 0.409
H 0.648 -1.110 2.196
H -1.221 -1.223 3.752
C -1.998 -1.713 1.796
H -0.025 1.638 3.342
C 1.210 -0.620 -2.675
C 0.381 0.372 -2.147
H 2.363 3.056 -2.793
C -0.007 -0.234 2.269
C -0.156 0.368 0.874

C[C@@H]1CC[C@@H](C(=O)O)[C@@H](C)C1, C9H16O2

Vibrational wavenumbers, cm⁻¹: 49, 81, 154, 166, 196, 217, 239, 277, 296, 311, 354, 432, 433, 487, 509, 586, 622, 660, 722, 783, 838, 860, 875, 918, 958, 978, 989, 1013, 1038, 1046, 1088, 1107, 1118, 1143, 1183, 1188, 1239, 1253, 1272, 1307, 1312, 1327, 1342, 1353, 1366, 1386, 1399, 1409, 1414, 1424, 1426, 1483, 1492, 1501, 1503, 1506, 1509, 1515, 1811, 3002, 3003, 3020, 3026, 3026, 3039, 3053, 3054, 3058, 3070, 3097, 3099, 3108, 3110, 3122, 3771
Zero-point energy: 634.7 kJ/mol
Entropy at 298.15 K (vibrations below 60 cm^-1 counted as 60): 430.6 J/(mol K)
Rotational constants (GHz): 2.184, 0.691, 0.616

27
C9H16O2
H -0.192 1.347 2.544
H 0.976 0.818 -3.558
O -1.137 -1.480 3.035
H 0.396 -1.547 -1.725
C 0.037 0.816 -3.004
H -0.782 -1.787 0.552
H -1.554 1.553 -0.902
C -1.046 0.597 -0.752
H 0.822 1.643 1.139
O 1.095 -1.323 3.005
H 1.872 -0.287 0.640
C 0.274 0.581 -1.520
H -1.882 0.219 1.179
C 0.049 -1.282 2.412
H -0.593 0.026 -3.417
H 1.955 -0.744 -1.796
H -0.926 -1.641 3.963
H -0.748 2.428 1.269
C 0.993 -0.743 -1.279
C -0.886 0.339 0.747
H 0.909 1.388 -1.141
H 1.673 -1.995 0.350
H -0.464 1.768 -3.180
H -1.696 -0.176 -1.178
C -0.207 1.502 1.465
C 1.197 -1.025 0.205
C -0.134 -0.996 0.946

C[C@@H]1CC[C@@H](C(=O)O)[C@H](C)C1, C9H16O2

Vibrational wavenumbers, cm⁻¹: 30, 75, 150, 161, 203, 234, 238, 248, 280, 295, 379, 426, 440, 452, 494, 537, 621, 666, 767, 788, 850, 859, 898, 919, 963, 977, 992, 1015, 1042, 1059, 1086, 1127, 1132, 1147, 1182, 1199, 1216, 1267, 1273, 1301, 1309, 1319, 1344, 1365, 1375, 1378, 1391, 1409, 1414, 1416, 1429, 1484, 1494, 1500, 1504, 1506, 1507, 1512, 1809, 2992, 3002, 3014, 3027, 3028, 3029, 3032, 3047, 3058, 3069, 3085, 3100, 3102, 3108, 3117, 3762
Zero-point energy: 634.2 kJ/mol
Entropy at 298.15 K (vibrations below 60 cm^-1 counted as 60): 433.1 J/(mol K)
Rotational constants (GHz): 1.978, 0.705, 0.585

27
C9H16O2
H 0.232 1.781 2.642
H -1.872 -0.553 -1.079
H -1.608 -1.158 1.303
O 0.462 3.257 0.327
C -1.038 -1.198 -0.778
H -2.322 -2.903 -0.399
C 0.875 0.892 0.074
H 1.464 0.866 -2.008
H 1.003 -1.488 -1.370
C 1.241 2.345 0.215
C -0.736 -0.917 0.690
C -0.013 0.741 2.429
H 2.707 3.499 0.193
C -0.322 0.528 0.954
H -0.635 -3.319 -0.697
H -1.674 -2.842 -2.040
H 0.070 -1.585 1.018
H -1.147 1.188 0.668
O 2.576 2.543 0.152
C 0.170 -0.826 -1.630
H 0.830 0.119 2.736
H 1.740 0.295 0.374
H -0.050 -0.994 -2.686
C 0.584 0.622 -1.410
H -0.870 0.467 3.045
C -1.444 -2.648 -0.992
H -0.222 1.288 -1.730

C[C@@H]1CC[C@H](C(=O)O)[C@@H](C)C1, C9H16O2

Vibrational wavenumbers, cm⁻¹: 30, 74, 146, 168, 202, 216, 242, 262, 294, 339, 378, 406, 447, 456, 492, 617, 625, 675, 762, 781, 818, 868, 891, 917, 960, 977, 986, 1024, 1029, 1045, 1094, 1102, 1122, 1142, 1183, 1191, 1205, 1258, 1266, 1300, 1323, 1327, 1362, 1367, 1374, 1385, 1393, 1399, 1414, 1421, 1430, 1485, 1489, 1501, 1505, 1509, 1513, 1517, 1809, 3005, 3018, 3028, 3032, 3035, 3038, 3042, 3051, 3063, 3071, 3089, 3102, 3106, 3116, 3116, 3764
Zero-point energy: 635.2 kJ/mol
Entropy at 298.15 K (vibrations below 60 cm^-1 counted as 60): 431.1 J/(mol K)
Rotational constants (GHz): 1.729, 0.788, 0.670

27
C9H16O2
H 0.599 1.909 -1.394
H -0.742 1.295 0.331
C -0.391 0.410 0.866
H 1.813 -0.819 -2.180
O -2.830 -2.078 -0.128
H 1.460 -0.420 1.551
C 1.356 -0.811 -1.188
C -0.161 -0.854 -1.319
H -0.559 -1.723 0.608
H -0.705 -0.478 2.813
C 1.134 0.443 0.959
H -0.681 1.285 2.822
O -3.008 0.140 -0.359
C -1.009 0.412 2.258
C -0.831 -0.815 0.063
H 1.690 -1.718 -0.676
C 1.647 1.708 -1.176
C -2.322 -0.827 -0.148
H 2.182 1.670 -2.125
H 2.033 2.554 -0.607
C 1.835 0.408 -0.399
H -3.771 -1.989 -0.326
H -0.519 -0.004 -1.904
H -0.467 -1.758 -1.849
H 2.907 0.288 -0.218
H -2.098 0.434 2.212
H 1.438 1.335 1.513

C[C@@H]1CC[C@@H](C(F)(F)F)[C@@H](C(=O)O)C1, C9H13F3O2

Vibrational wavenumbers, cm⁻¹: 37, 58, 85, 129, 132, 173, 222, 236, 260, 272, 299, 303, 340, 410, 423, 467, 507, 531, 572, 582, 640, 709, 725, 780, 801, 812, 855, 898, 923, 941, 981, 997, 1037, 1053, 1104, 1112, 1129, 1159, 1174, 1178, 1193, 1240, 1251, 1290, 1292, 1307, 1318, 1337, 1350, 1358, 1378, 1400, 1411, 1416, 1425, 1451, 1486, 1496, 1504, 1506, 1507, 1810, 3003, 3015, 3026, 3040, 3059, 3063, 3072, 3080, 3100, 3101, 3111, 3116, 3763
Zero-point energy: 576.1 kJ/mol
Entropy at 298.15 K (vibrations below 60 cm^-1 counted as 60): 475.2 J/(mol K)
Rotational constants (GHz): 1.010, 0.548, 0.433

27
C9H13F3O2
O 0.344 -0.684 -2.286
H -2.157 -1.588 2.198
C -0.422 0.937 -0.648
C -0.107 0.402 -2.029
O -0.425 1.295 -2.986
H -1.447 -3.089 1.604
F 2.841 2.307 0.466
C -0.819 -1.322 0.520
H -0.531 -1.883 -0.371
F 2.375 1.576 -1.505
H 0.883 -2.043 1.625
H -2.283 -0.162 -0.567
C -1.415 0.011 0.073
H 0.153 -0.592 2.291
H 0.492 1.611 1.144
H 1.810 -0.740 -0.273
H -1.777 0.547 0.956
F 1.276 3.237 -0.684
H -2.743 -2.307 0.698
C 0.436 -1.085 1.354
C 0.828 1.108 0.232
H 2.324 -0.040 1.261
C 1.833 2.056 -0.379
H -0.885 1.912 -0.786
C 1.461 -0.225 0.622
C -1.852 -2.124 1.298
H -0.192 0.884 -3.828

C[C@@H]1CC[C@H](C(F)(F)F)[C@@H](C(=O)O)C1, C9H13F3O2

Vibrational wavenumbers, cm⁻¹: 43, 52, 80, 98, 156, 177, 231, 239, 275, 297, 306, 322, 351, 436, 437, 471, 498, 548, 575, 603, 612, 668, 715, 777, 797, 824, 832, 900, 912, 945, 974, 989, 1008, 1064, 1101, 1123, 1136, 1151, 1159, 1179, 1195, 1218, 1251, 1276, 1297, 1311, 1323, 1341, 1349, 1364, 1380, 1396, 1402, 1415, 1420, 1442, 1492, 1502, 1505, 1508, 1510, 1807, 2990, 3028, 3038, 3054, 3059, 3063, 3081, 3083, 3102, 3108, 3110, 3111, 3769
Zero-point energy: 576.4 kJ/mol
Entropy at 298.15 K (vibrations below 60 cm^-1 counted as 60): 474.2 J/(mol K)
Rotational constants (GHz): 0.853, 0.582, 0.447

27
C9H13F3O2
H -1.469 1.822 0.960
C 0.586 1.232 1.026
H 1.843 -2.127 -1.987
F -2.717 -0.071 2.121
F -1.177 0.879 3.287
F -0.811 -1.034 2.377
H 2.005 -2.494 -0.269
C -0.295 -1.015 -0.655
C 1.510 0.068 0.680
H 0.753 2.041 0.314
C 2.088 -1.701 -1.015
H -2.274 -0.281 -0.246
O -1.181 2.303 -1.417
C -0.906 0.888 0.951
H 1.455 -0.707 1.447
H -0.410 -1.793 0.101
H 0.817 1.629 2.015
C 1.157 -0.550 -0.669
C -1.266 0.131 -0.334
C -1.396 0.158 2.181
H 2.541 0.426 0.664
C -1.342 1.112 -1.485
O -1.643 0.493 -2.644
H 3.127 -1.371 -1.040
H -0.567 -1.452 -1.615
H 1.264 0.227 -1.437
H -1.693 1.188 -3.314